Relaxed molecules: calculated positions (Å); atoms in the order of the SMILES, hydrogens last

CC(=O)NC1=C[C@@H]1CC#N

atom x y z
C1 -1.442 -1.347 -1.985
C2 0.049 -1.463 -1.851
O3 0.767 -2.018 -2.649
N4 0.596 -0.879 -0.714
C5 -0.098 -0.236 0.259
C6 -1.195 0.211 0.796
C7 0.085 0.453 1.558
C8 0.714 1.841 1.611
C9 2.175 1.751 1.583
N10 3.323 1.619 1.543
H11 -1.741 -1.829 -2.908
H12 -1.935 -1.819 -1.137
H13 -1.739 -0.298 -1.997
H14 1.597 -0.952 -0.627
H15 -2.262 0.318 0.801
H16 0.308 -0.148 2.437
H17 0.414 2.367 2.517
H18 0.384 2.430 0.756

C/C(O)=C\Oc1ccccc1

atom x y z
C1 2.991 1.156 0.000
C2 2.193 0.807 -1.202
O3 2.639 1.446 -2.328
C4 1.164 -0.042 -1.229
O5 0.812 -0.761 -0.106
C6 -0.498 -0.680 0.291
C7 -1.376 0.297 -0.159
C8 -2.687 0.302 0.314
C9 -3.116 -0.650 1.227
C10 -2.221 -1.619 1.676
C11 -0.915 -1.641 1.210
H12 4.028 0.852 -0.141
H13 2.980 2.236 0.147
H14 2.589 0.663 0.878
H15 2.113 1.167 -3.082
H16 0.601 -0.261 -2.130
H17 -1.040 1.053 -0.853
H18 -3.371 1.063 -0.037
H19 -4.134 -0.639 1.589
H20 -2.542 -2.363 2.391
H21 -0.208 -2.386 1.543